Computed vibrations of NC/C=C(\O)Cc1ccco1, C8H11NO2 (gas phase, harmonic)

Harmonic vibrations (cm^-1): 43, 53, 78, 105, 187, 237, 280, 323, 338, 382, 454, 560, 612, 635, 691, 743, 754, 775, 822, 842, 863, 876, 900, 921, 922, 967, 978, 1030, 1040, 1106, 1116, 1172, 1176, 1191, 1199, 1243, 1290, 1319, 1334, 1396, 1420, 1430, 1467, 1479, 1517, 1551, 1648, 1648, 1734, 3016, 3046, 3048, 3090, 3208, 3257, 3268, 3291, 3431, 3499, 3590
Zero-point energy: 482 kJ/mol
Entropy at 298.15 K (vibrations below 60 cm^-1 counted as 60): 426.7 J/(mol K)
Rotational constants (GHz): 2.472, 0.578, 0.526